**Isomers, calculated (isolated molecules, 298.15 K)**

C13H16N2O2 (±0.7 kcal/mol):

isomer	ΔH relative to the lowest isomer listed (kcal/mol)
C=C[C@@H](N/C=C\Oc1ccccc1)NC(C)=O	14.5
C=C[C@@H](N/C=C\c1ccc(OC)cc1)C(N)=O	12.3
C=C[C@@H](N/C=C\OC(C)=O)c1ccc(N)cc1	9.1
C=C[C@@H](N/C=C\C(N)=O)c1ccc(OC)cc1	6.4
C=C[C@@H](N/C=C\CC(=O)O)c1ccc(N)cc1	0.0

C9H14O (±0.2 kcal/mol):

isomer	ΔH relative to the lowest isomer listed (kcal/mol)
CC(=O)[C@@H]1CC[C@@H]2CC[C@H]21	20.0
CC(=O)[C@@H]1CC[C@H]2CC[C@@H]21	19.6
CC(=O)[C@@H]1CC[C@H]2CC[C@H]21	0.2
CC(=O)[C@@H]1CC[C@@H]2CC[C@@H]21	0.0